**Enthalpies of isomers, calculated (isolated molecules, 298.15 K)**

C5H5F3O (±1.7 kJ/mol):

{"isomer": "CC#CCOC(F)(F)F", "delta_h_relative_to_the_lowest_isomer_listed_kj_per_mol": 41}
{"isomer": "O=C(/C=C/C(F)F)CF", "delta_h_relative_to_the_lowest_isomer_listed_kj_per_mol": 0}
{"isomer": "C=C([C@H]1CO1)C(F)(F)F", "delta_h_relative_to_the_lowest_isomer_listed_kj_per_mol": 45}
{"isomer": "CC=C=COC(F)(F)F", "delta_h_relative_to_the_lowest_isomer_listed_kj_per_mol": 50}
{"isomer": "OCC1=C[C@H]1C(F)(F)F", "delta_h_relative_to_the_lowest_isomer_listed_kj_per_mol": 111}
{"isomer": "C=C=CCOC(F)(F)F", "delta_h_relative_to_the_lowest_isomer_listed_kj_per_mol": 42}

C7H8O3 (±1.9 kJ/mol):

{"isomer": "C=CCC(=O)C(=O)CC=O", "delta_h_relative_to_the_lowest_isomer_listed_kj_per_mol": 109}
{"isomer": "O=C(C(=O)[C@H]1CO1)C1CC1", "delta_h_relative_to_the_lowest_isomer_listed_kj_per_mol": 225}
{"isomer": "OOC/C=C/c1ccco1", "delta_h_relative_to_the_lowest_isomer_listed_kj_per_mol": 355}
{"isomer": "CC(=O)C(=O)C(=O)C1CC1", "delta_h_relative_to_the_lowest_isomer_listed_kj_per_mol": 123}
{"isomer": "C#C[C@H]1C[C@H](CO)OC1=O", "delta_h_relative_to_the_lowest_isomer_listed_kj_per_mol": 140}
{"isomer": "O=C1C[C@H](C2CC2)C(=O)O1", "delta_h_relative_to_the_lowest_isomer_listed_kj_per_mol": 0}
{"isomer": "CC(=O)CC(=C=O)C(C)=O", "delta_h_relative_to_the_lowest_isomer_listed_kj_per_mol": 32}
{"isomer": "COCc1ccc(C=O)o1", "delta_h_relative_to_the_lowest_isomer_listed_kj_per_mol": 124}

C10H19OP (±0.9 kJ/mol):

{"isomer": "CP(C)/C=C\\C(=O)CC(C)(C)C", "delta_h_relative_to_the_lowest_isomer_listed_kj_per_mol": 4}
{"isomer": "CP(C)/C=C/C(=O)CC(C)(C)C", "delta_h_relative_to_the_lowest_isomer_listed_kj_per_mol": 0}